Computed deprotonation enthalpies (gas phase, 298.15 K, from a machine-learned potential, ±2 kJ/mol)

CCC1CCCC(C#N)N1

ion formed: atom | deprotonation enthalpy (kJ/mol)
CCC1CCCC(C#N)[N-]1: N | 1562.2
CCC1CCC[C-](C#N)N1: C | 1570.8

CCC1CCCC(C(=O)O)N1

CCC1CCCC(C(=O)[O-])N1: O | 1423.4
CCC1CCC[C-](C(=O)O)N1: C | 1535.5

CCC1CCCC(C(C)(C)C)N1

CCC1CCCC(C(C)(C)C)[N-]1: N | 1600.4

CCC1CCCC(C(C)C)N1

CCC1CCCC(C(C)C)[N-]1: N | 1604.8

CCC1CCCC(C(F)(F)F)N1

CCC1CCCC(C(F)(F)F)[N-]1: N | 1571.6